## Computed geometry (isolated molecules, Å, at the energy minimum)

15
C4H9PS
H -0.9758 0.2837 1.0536
H -1.4263 -2.2651 -0.5956
C 0.4210 1.4234 -1.3492
H 2.8724 0.3152 -0.0112
H 2.1623 -0.9230 1.0273
S -3.0593 -1.8534 1.0840
H 1.3059 1.7466 -1.8974
P 0.6614 -0.3103 -0.7850
H 0.2541 2.1061 -0.5145
H 1.6536 0.7701 1.1940
H -0.4327 1.4706 -2.0232
C -0.7830 -0.4719 0.2939
C 1.9552 -0.0023 0.4849
H -2.9941 -0.7786 1.8784
C -1.6148 -1.5112 0.1600

Structure: CP(C)/C=C/S